Geometry, calculated (gas phase, Å, at the energy minimum)

28
C11H14N2O
C 1.1816 2.5890 -1.2784
C -1.3106 -1.2610 0.8795
N -0.0882 -2.0081 0.8931
O -3.3856 -2.4164 0.1342
H -1.9058 1.1918 -1.1387
C 1.6487 2.1740 -0.0319
C 0.8388 1.4179 0.8079
C -2.4181 -1.8441 0.4543
H 0.7496 -3.8008 1.5380
H 2.7279 3.8342 -1.6920
H 1.5705 -2.4845 -0.2781
H 1.5109 3.8671 -2.8178
H -0.7019 -3.2938 2.4180
C -0.9096 1.4705 -0.8170
H 2.6503 2.4420 0.2796
C 0.5833 -2.0401 -0.4027
H 1.2209 1.0994 1.7690
H 0.0236 -2.6316 -1.1407
H -0.4882 2.5366 -2.6292
C -0.4502 1.0535 0.4319
H -0.8438 -4.0055 0.7960
N 2.0098 3.3004 -2.1524
C -0.1120 2.2264 -1.6626
H 0.7007 -1.0279 -0.7800
C -1.3053 0.1809 1.3157
H -0.9300 0.2240 2.3403
C -0.2363 -3.3492 1.4370
H -2.3310 0.5553 1.3270
SMILES: CN(C)C(=C=O)Cc1ccc(N)cc1

23
C9H11NOS
O -2.6295 1.9089 1.7400
H 0.5365 -0.9081 2.0101
C 3.0794 1.3568 -1.0062
H 3.8507 -0.5721 -1.5838
C -1.1977 -0.0880 -1.3737
H -2.7037 -1.7447 1.1120
N -1.3347 -0.6752 -0.0446
H -0.1998 0.3275 -1.4889
H 0.4999 0.7928 2.4609
C -2.6519 -1.2662 0.1370
H -1.9346 0.7074 -1.5506
C 1.5120 0.3486 0.6263
H -1.3420 -0.8669 -2.1220
H -2.8108 -2.0179 -0.6348
H 2.1643 -1.6413 0.1432
C -0.9576 0.2172 1.0098
C 3.1690 -0.0043 -0.9699
C 0.4146 0.1037 1.6187
C -1.8142 1.1466 1.3978
S 1.9037 1.9391 0.0967
H -3.4652 -0.5293 0.0636
H 3.6458 2.0461 -1.6087
C 2.2658 -0.5808 -0.0328
SMILES: CN(C)C(=C=O)Cc1cccs1

23
C8H13NO
H 0.2145 0.7879 3.1200
C 2.1072 1.3183 1.3895
C -1.3159 0.1001 -1.0222
C -2.2717 -0.3774 -2.0771
C -1.1297 0.5241 -2.4560
H -2.2121 -1.4122 -2.3815
H -3.2675 0.0375 -2.0738
H 2.4495 1.8174 0.4844
N 0.8409 0.6560 1.1376
H -0.3068 0.0791 -2.9952
H 1.6420 -1.1583 0.3783
H -0.6009 -0.4554 2.1647
C 0.9957 -0.3205 0.0672
H -1.6806 0.8654 -0.3503
C -0.6417 -2.1069 -0.2805
H 2.8897 0.6151 1.7166
C 0.3549 0.0289 2.3526
H 1.9770 2.0676 2.1684
H 1.0579 -0.7281 2.7366
H -1.3529 1.5486 -2.7115
O -0.9123 -3.2366 -0.1865
H 1.4936 0.1849 -0.7639
C -0.3305 -0.8355 -0.4172
SMILES: CN(C)CC(=C=O)C1CC1